Geometry, calculated (isolated molecules, Å, at the energy minimum)

15
C5H7ClO2
H 0.8067 -1.3014 -1.7752
O -2.9432 0.1400 0.3367
C 0.4879 0.8556 -0.0226
Cl -1.4494 2.8328 -0.0554
H 0.7253 -0.8810 1.2442
C -1.7523 0.1453 0.3440
C 0.4127 -0.6470 0.2239
H 1.3692 1.3129 0.4185
H 2.2247 -1.2761 -0.7140
H 0.4763 1.0588 -1.0937
C 1.1599 -1.5009 -0.7650
C -0.8130 1.3235 0.5957
H 1.0170 -2.5562 -0.5451
H -0.7231 1.4520 1.6739
O -0.9986 -0.9584 0.1341
SMILES: C[C@H]1C[C@@H](Cl)C(=O)O1

27
C8H9F3N4O3
O 0.5359 -1.1697 -1.5467
H 2.0677 -2.2461 -3.3875
C -1.1012 1.6097 0.6383
H -0.8397 -1.3115 -3.0797
O 2.3381 -2.2819 2.4835
N -1.4134 1.6288 -0.6229
H 0.8013 -2.4401 -4.6024
O -1.6284 2.5482 1.4809
C 1.1499 -0.4522 3.4585
C 1.5834 -1.3492 2.3426
C 0.2372 -1.2076 -2.9584
C -2.4555 3.5188 0.9926
F -2.7810 4.2702 2.0308
H 1.4446 -1.7673 0.3630
F -1.8622 4.2850 0.0927
H 1.6303 -0.8044 4.3645
H 0.6871 -3.3048 -3.0673
F -3.5657 3.0254 0.4708
C 0.9972 -2.3723 -3.5339
N -0.8492 0.6643 -1.3995
C -0.0532 -0.1958 -0.8440
H 0.0678 -0.4662 3.5636
C 0.2477 -0.1604 0.5598
N -0.2947 0.7677 1.3031
N 1.0957 -1.1100 1.0461
H 1.4258 0.5788 3.2501
H 0.5346 -0.2573 -3.3984
SMILES: CCOc1nnc(OC(F)(F)F)nc1NC(C)=O

36
C14H20O2
H -2.5093 -0.3804 1.3746
H -0.7875 -0.7230 1.2869
C -2.0247 -1.2429 -1.8097
H 4.3484 -0.0073 -1.0717
C -0.8031 -0.6112 -2.0208
C -0.8795 -3.1264 -0.8518
C 0.3916 -1.2269 -1.6539
C 0.0740 1.9097 1.7339
H -2.2239 3.3484 1.4063
H 2.3604 -0.8326 0.1972
H 3.9559 1.0416 0.2947
H -2.4290 2.3210 2.8263
C -2.3876 2.3219 1.7356
C 1.2103 1.0106 1.3344
C 0.3383 -2.4921 -1.0676
H 1.2580 -2.9856 -0.7783
H 2.4448 -1.2113 -2.2670
H -3.0136 -2.9946 -1.0564
O 1.2970 0.9131 -0.0060
H 3.5152 1.5287 -1.3531
C 3.6072 0.6838 -0.6713
C -1.2839 1.3961 1.2425
H -0.9022 -4.1069 -0.3973
H 1.6007 0.3127 -2.5223
C -1.5277 -0.0363 1.6995
H -1.2719 1.4099 0.1506
C -2.0661 -2.5021 -1.2229
H -2.9423 -0.7511 -2.1018
O 1.9420 0.4286 2.0954
H 0.2594 2.9043 1.3238
H -0.7747 0.3727 -2.4708
C 1.7113 -0.5277 -1.8348
H -1.4855 -0.1038 2.7886
H -3.3596 1.9978 1.3647
H 0.0832 1.9763 2.8213
C 2.2747 -0.0153 -0.5187
SMILES: CC(C)CC(=O)O[C@H](C)Cc1ccccc1

28
C9H15NO3
H 0.4998 -1.6355 -1.8342
C 1.0876 0.0371 -0.5997
H 1.5924 3.7032 1.7263
C -1.0854 -1.2598 -0.4082
H 0.1085 2.8543 1.7913
O 0.0676 2.1104 -1.3395
C -0.5555 0.5635 1.2662
H -2.2679 -0.7469 1.3226
N 1.1094 2.8216 1.7387
O 0.8109 0.6583 -2.8676
O 2.8405 1.9197 0.6031
C -1.7511 -2.6107 -0.6181
H 0.8920 -2.0527 -0.1716
H 2.1543 -0.0737 -0.7995
H -2.8084 -2.5733 -0.3561
H -0.6232 0.8294 2.3227
H -1.2775 -3.3697 0.0075
C 0.3882 -1.3118 -0.7996
C -1.2148 -0.7941 1.0391
C 0.9108 0.5373 0.8367
H -1.6693 -2.9335 -1.6559
H 0.4892 1.3720 -3.4327
C 0.5929 1.0567 -1.5980
H -1.0921 1.3224 0.6930
H 1.4308 -0.1879 1.4723
H -0.7452 -1.5423 1.6875
C 1.7010 1.8278 1.0207
H -1.5856 -0.5218 -1.0472
SMILES: C[C@H]1CC[C@H](C(N)=O)[C@H](C(=O)O)C1

28
C9H15NO3
H -1.1206 -2.1212 1.0791
O 2.7858 0.6070 0.9846
H 3.4767 -0.6844 -2.3650
C -0.6234 -1.3305 -0.8547
O 1.7239 2.5703 0.8672
O 1.1059 -0.1089 -2.7672
C -0.4533 0.5448 1.3915
H -2.5093 -1.8690 0.0353
C 1.7957 1.2378 0.7008
H 0.0881 1.3621 -0.5383
H 0.0327 -0.0769 2.1494
C 0.5012 0.6626 0.1902
H -0.6068 1.5330 1.8278
H -2.1633 1.0648 -0.8089
C -2.6377 0.8494 0.1477
C -1.7944 -0.0822 1.0125
H -2.3420 -0.2540 1.9428
H -0.4427 -2.3192 -1.2787
N 2.8678 -0.9280 -1.6028
H 1.2350 -1.3454 0.2376
H -1.0711 -0.7320 -1.6479
H -2.8062 1.7990 0.6560
H 3.2653 -0.9527 -0.6797
H 2.5712 2.8476 1.2385
C 1.5699 -0.5376 -1.7261
C 0.7163 -0.7005 -0.4760
H -3.6088 0.4008 -0.0607
C -1.5561 -1.4368 0.3452
SMILES: C[C@H]1CC[C@@H](C(N)=O)[C@H](C(=O)O)C1